## Isomers (calculated, isolated molecules, 298.15 K, ±0.02 eV)

### C7H15FOSi

| isomer | enthalpy above the lowest of these (eV) |
| --- | --- |
| C[Si](C)(C)[C@H](F)C[C@H]1CO1 | 1.456 |
| C[Si](C)(C)[C@H](O)/C=C/CF | 0.971 |
| CC(=O)[C@H](F)C[Si](C)(C)C | 0.000 |

### C11H10N2O

| isomer | enthalpy above the lowest of these (eV) |
| --- | --- |
| C#C[C@H]1NC(=O)[C@@H]1c1ccc(N)cc1 | 2.485 |
| C=C[C@H](C#N)NC(=O)c1ccccc1 | 1.111 |
| C=Cc1cccc(C(=O)NCC#N)c1 | 0.999 |
| Cc1ccc([C@H]2NC(=O)[C@@H]2C#N)cc1 | 0.999 |
| C=CCNC(=O)c1cccc(C#N)c1 | 0.964 |
| N#CC[C@H]1NC(=O)[C@H]1c1ccccc1 | 0.954 |
| N#CN1C[C@H](c2ccccc2)CC1=O | 0.736 |
| N#Cc1cccc(/C=C/CC(N)=O)c1 | 0.575 |
| N#C[C@H]1CC(=O)N(c2ccccc2)C1 | 0.398 |
| N#Cc1ccc([C@H]2CCC(=O)N2)cc1 | 0.131 |
| Nc1ccc(-c2cc[nH]c(=O)c2)cc1 | 0.031 |
| Nc1ccc(-c2ccnc(O)c2)cc1 | 0.000 |